Relaxed molecules: computed positions (Å); atoms in no particular order

14
C5H4O4S
O -0.296 -0.735 3.557
O -1.579 -0.793 1.697
H 0.861 0.172 -3.146
C -0.141 0.376 0.315
O 1.867 1.602 -0.777
H -0.529 -0.554 -2.285
S 0.473 1.249 -1.101
C -1.453 -0.323 0.411
C 0.489 -0.182 -2.189
O -2.280 -0.492 -0.430
C -0.438 -0.436 2.417
H 1.158 -0.931 -1.771
H 1.410 0.730 1.795
C 0.456 0.319 1.506

SMILES: C[S@](=O)C1=CC(=O)OC1=O

---

22
C7H12N2Si
N 0.294 0.429 0.393
H -1.067 -1.039 -1.285
H 0.412 2.214 -0.641
H 3.206 1.745 -0.107
C -1.474 -0.070 1.982
C -0.942 -0.364 -2.120
H 2.798 1.529 -2.474
C -0.914 0.676 1.019
C -0.184 0.729 -2.042
C 0.601 1.152 -0.833
H -1.494 -1.797 3.260
H 0.109 -1.137 2.990
Si 2.464 0.998 -1.138
C -0.853 -1.337 2.512
H 0.580 -0.539 0.375
H -0.080 1.371 -2.911
N -0.392 -3.037 0.568
H -1.401 1.589 0.700
H -1.456 -0.611 -3.038
H -2.407 0.256 2.412
H 2.813 -0.435 -1.069
C -0.611 -2.321 1.450

SMILES: C=C[C@H]([SiH3])N/C=C\CC#N

---

16
C5H8O2S
H 0.699 -2.205 -2.181
H -2.287 1.607 0.973
H 1.654 -3.246 -1.093
H -1.216 3.114 -0.519
C 0.549 -1.703 -0.111
C -0.684 0.238 0.739
C -1.228 1.623 0.700
S -0.483 2.634 2.025
C 1.324 -2.231 -1.288
C 0.025 -0.316 -0.247
H 0.785 2.365 1.690
H 0.225 0.231 -1.157
H 2.184 -1.587 -1.481
O 0.363 -2.367 0.888
H -0.874 -0.330 1.641
O -1.037 2.172 -0.577

SMILES: CC(=O)/C=C/[C@H](O)S